## Geometry and vibrations of C#C[C@@H]1CO[C@H](P(C)(C)=O)C1, C8H13O2P (computed, gas phase, Å, at the energy minimum)

Frequencies (harmonic, cm-1): 33, 54, 102, 147, 161, 170, 187, 202, 245, 251, 273, 330, 353, 398, 496, 513, 515, 619, 654, 658, 700, 745, 781, 839, 869, 897, 907, 922, 935, 970, 1017, 1049, 1087, 1094, 1130, 1198, 1237, 1250, 1270, 1306, 1316, 1320, 1330, 1336, 1356, 1403, 1458, 1459, 1469, 1476, 1500, 1529, 2178, 3017, 3028, 3047, 3048, 3057, 3074, 3122, 3140, 3142, 3146, 3147, 3149, 3462
Zero-point energy: 5.348 eV
Entropy at 298.15 K (vibrations below 60 cm^-1 counted as 60): 462.1 J/(mol K)
Rotational constants (GHz): 2.049, 0.550, 0.514

24
C#C[C@@H]1CO[C@H](P(C)(C)=O)C1 C8H13O2P
H 0.1711 -1.9255 1.4461
C 1.1603 -1.5141 1.2559
H 0.2984 2.0470 0.2140
C -1.6192 0.4696 -1.2949
C 0.1840 0.9596 0.1710
H -0.1517 0.0508 -2.8807
H 1.4675 -1.7346 0.2350
H -1.4503 -0.3963 0.6716
H 2.8898 1.8731 1.3417
C -3.7609 -1.0081 -1.8510
H -1.9013 1.3059 0.7253
H -0.3168 -1.2167 -1.6434
O 0.7133 0.5023 -1.0849
H 3.1128 0.5337 0.1917
P 1.1490 0.2616 1.5547
H 1.8606 -1.9719 1.9530
C 2.8305 0.7940 1.2103
H 3.5083 0.3191 1.9178
H -1.7335 1.4727 -1.7099
H -4.6138 -1.6015 -2.0692
C -0.3219 -0.1372 -1.8235
C -1.2946 0.5743 0.2004
O 0.6181 0.6672 2.8714
C -2.7996 -0.3250 -1.6024